**Calculated bond strengths of Sc1cccc(NCC2CC2)c1 (gas phase, 298.15 K, from a machine-learned potential, ±2 kJ/mol)**

{"bond": "C-H", "radicals_formed": "Sc1[c]ccc(NCC2CC2)c1 + [H]", "bond_dissociation_enthalpy_kj_per_mol": 476.7}
{"bond": "C-H", "radicals_formed": "Sc1cc[c]c(NCC2CC2)c1 + [H]", "bond_dissociation_enthalpy_kj_per_mol": 474.2}
{"bond": "C-H", "radicals_formed": "Sc1[c]c(NCC2CC2)ccc1 + [H]", "bond_dissociation_enthalpy_kj_per_mol": 474.0}
{"bond": "C-H", "radicals_formed": "Sc1c[c]cc(NCC2CC2)c1 + [H]", "bond_dissociation_enthalpy_kj_per_mol": 469.8}
{"bond": "C-H", "radicals_formed": "Sc1cccc(NCC2[CH]C2)c1 + [H]", "bond_dissociation_enthalpy_kj_per_mol": 456.9}
{"bond": "C-H", "radicals_formed": "Sc1cccc(NC[C]2CC2)c1 + [H]", "bond_dissociation_enthalpy_kj_per_mol": 449.1}
{"bond": "C-N", "radicals_formed": "Sc1c[c]ccc1 + [NH]CC1CC1", "bond_dissociation_enthalpy_kj_per_mol": 423.6}
{"bond": "C-C", "radicals_formed": "[CH2]Nc1cccc(S)c1 + [CH]1CC1", "bond_dissociation_enthalpy_kj_per_mol": 379.1}
{"bond": "C-H", "radicals_formed": "Sc1cccc(N[CH]C2CC2)c1 + [H]", "bond_dissociation_enthalpy_kj_per_mol": 378.6}
{"bond": "N-H", "radicals_formed": "Sc1cccc([N]CC2CC2)c1 + [H]", "bond_dissociation_enthalpy_kj_per_mol": 373.7}
{"bond": "C-S", "radicals_formed": "[SH] + [c]1cccc(NCC2CC2)c1", "bond_dissociation_enthalpy_kj_per_mol": 367.4}
{"bond": "S-H", "radicals_formed": "[S]c1cccc(NCC2CC2)c1 + [H]", "bond_dissociation_enthalpy_kj_per_mol": 334.5}
{"bond": "C-N", "radicals_formed": "[NH]c1cccc(S)c1 + [CH2]C1CC1", "bond_dissociation_enthalpy_kj_per_mol": 299.7}